Calculated geometry (isolated molecules, Å, at the energy minimum)

NS(=O)(=O)c1csnn1, C2H3N3O2S2:

12
NS(=O)(=O)c1csnn1
O 1.456 -0.171 1.487
S 0.602 0.400 -2.979
H -0.380 -1.799 1.943
C 1.146 0.195 -1.400
N -1.120 0.559 -1.218
H -1.716 -0.745 1.972
N -0.863 -1.025 1.514
S 0.122 0.224 1.175
C 0.060 0.318 -0.580
O -0.467 1.412 1.687
H 2.164 0.005 -1.108
N -1.003 0.628 -2.493

Rotational constants (GHz): 3.032, 0.816, 0.739

NS(=O)(=O)c1n[nH]c(Cl)n1, C2H3ClN4O2S:

13
NS(=O)(=O)c1n[nH]c(Cl)n1
N -0.350 1.521 1.878
O 1.874 1.684 0.847
C -0.746 -1.631 -1.003
O -0.144 2.563 -0.325
H 1.015 -2.391 -1.915
N 1.206 -0.608 -0.906
S 0.501 1.606 0.501
N -0.985 -0.553 -0.298
H -1.343 1.413 1.732
C 0.245 0.034 -0.274
Cl -1.857 -2.839 -1.416
H 0.040 0.885 2.557
N 0.543 -1.685 -1.377

Rotational constants (GHz): 2.718, 0.545, 0.500